Computed geometry (gas phase, Å, at the energy minimum):

**CC(C)[C@H]1CCC=C[C@H]1C1CCC1, C13H22**

35
CC(C)[C@H]1CCC=C[C@H]1C1CCC1
C -1.608 -0.607 -2.808
C -1.094 -0.887 -1.397
C -0.925 -2.395 -1.228
C 0.216 -0.139 -1.109
C 0.092 1.378 -1.266
C 1.459 2.053 -1.226
C 2.342 1.485 -0.157
C 2.058 0.365 0.510
C 0.830 -0.471 0.269
C -0.156 -0.379 1.438
C 0.333 -0.681 2.875
C -0.677 0.370 3.384
C -0.678 0.979 1.967
H -2.476 -1.230 -3.025
H -0.838 -0.841 -3.547
H -1.906 0.430 -2.947
H -1.855 -0.540 -0.689
H -0.156 -2.765 -1.910
H -0.637 -2.676 -0.217
H -1.855 -2.913 -1.465
H 0.942 -0.483 -1.859
H -0.540 1.772 -0.468
H -0.396 1.628 -2.207
H 1.346 3.129 -1.076
H 1.957 1.937 -2.194
H 3.263 2.013 0.065
H 2.750 0.021 1.270
H 1.162 -1.515 0.240
H -1.015 -1.023 1.239
H 0.243 -1.704 3.237
H 1.355 -0.335 3.028
H -0.374 1.007 4.212
H -1.637 -0.088 3.619
H -1.618 1.357 1.569
H 0.089 1.748 1.873

Rotational constants (GHz): 0.965, 0.669, 0.496

**CC(C)[C@H]1CCC=C[C@H]1CN, C10H19N**

30
CC(C)[C@H]1CCC=C[C@H]1CN
C -1.297 0.433 -2.220
C 0.118 0.417 -1.646
C 1.076 -0.090 -2.723
C 0.200 -0.439 -0.372
C 1.592 -0.451 0.263
C 1.690 -1.520 1.345
C 0.481 -1.538 2.230
C -0.648 -0.887 1.940
C -0.850 -0.067 0.692
C -0.876 1.427 1.031
N -1.920 1.706 2.018
H -1.325 1.006 -3.147
H -2.025 0.868 -1.538
H -1.620 -0.585 -2.449
H 0.406 1.443 -1.396
H 0.878 -1.142 -2.939
H 0.939 0.471 -3.648
H 2.120 0.005 -2.434
H -0.025 -1.471 -0.676
H 2.359 -0.631 -0.488
H 1.801 0.531 0.697
H 2.587 -1.368 1.950
H 1.806 -2.505 0.881
H 0.533 -2.128 3.138
H -1.485 -0.952 2.625
H -1.844 -0.309 0.310
H -1.118 1.999 0.135
H 0.121 1.742 1.359
H -2.019 2.705 2.142
H -1.654 1.331 2.919

Rotational constants (GHz): 1.290, 0.945, 0.626

**CC(C)[C@H]1CCC=C[C@H]1O, C9H16O**

26
CC(C)[C@H]1CCC=C[C@H]1O
C 0.797 2.264 1.046
C -0.183 1.094 1.079
C -1.606 1.634 1.175
C 0.002 0.177 -0.137
C 1.353 -0.534 -0.153
C 1.574 -1.254 -1.477
C 0.372 -2.054 -1.877
C -0.834 -1.879 -1.332
C -1.115 -0.866 -0.260
O -1.379 -1.530 0.982
H 1.837 1.944 1.052
H 0.634 2.870 0.152
H 0.647 2.907 1.913
H 0.013 0.498 1.975
H -1.884 2.151 0.253
H -2.329 0.842 1.360
H -1.683 2.354 1.990
H -0.064 0.802 -1.039
H 2.168 0.167 0.024
H 1.381 -1.259 0.666
H 2.446 -1.908 -1.419
H 1.798 -0.525 -2.263
H 0.500 -2.804 -2.648
H -1.665 -2.503 -1.637
H -2.049 -0.356 -0.497
H -0.731 -2.231 1.074

Rotational constants (GHz): 2.042, 1.046, 0.790

**CC(C)[C@H]1CCC=C[C@@H]1O, C9H16O**

26
CC(C)[C@H]1CCC=C[C@@H]1O
C 2.292 -0.561 0.433
C 1.164 0.268 1.040
C 1.598 1.724 1.175
C -0.154 0.151 0.262
C -0.020 0.385 -1.241
C -1.392 0.520 -1.892
C -2.321 -0.564 -1.431
C -2.057 -1.347 -0.383
C -0.848 -1.189 0.496
O -1.210 -1.367 1.865
H 3.172 -0.525 1.075
H 2.583 -0.175 -0.545
H 2.015 -1.609 0.314
H 0.964 -0.116 2.043
H 2.498 1.803 1.784
H 1.822 2.164 0.201
H 0.819 2.326 1.644
H -0.836 0.918 0.657
H 0.504 -0.463 -1.691
H 0.580 1.273 -1.440
H -1.827 1.497 -1.654
H -1.303 0.487 -2.980
H -3.238 -0.714 -1.988
H -2.744 -2.136 -0.100
H -0.145 -2.004 0.300
H -1.916 -0.745 2.057

Rotational constants (GHz): 1.875, 1.039, 0.808

**CC(C)[C@H]1CCC=C[C@H]1c1ccc([N+](=O)[O-])cc1, C15H19NO2**

37
CC(C)[C@H]1CCC=C[C@H]1c1ccc([N+](=O)[O-])cc1
C 0.452 1.595 1.454
C -0.954 1.577 0.856
C -1.570 2.969 0.976
C -1.020 1.096 -0.606
C 0.119 1.616 -1.478
C -0.181 1.373 -2.953
C -0.707 -0.011 -3.196
C -1.137 -0.818 -2.224
C -1.174 -0.437 -0.768
C -0.190 -1.258 0.039
C -0.554 -1.743 1.297
C 0.342 -2.450 2.085
C 1.617 -2.674 1.592
N 2.576 -3.418 2.416
O 3.705 -3.572 1.974
O 2.188 -3.838 3.497
C 2.010 -2.233 0.338
C 1.095 -1.533 -0.436
H 0.400 1.864 2.510
H 1.073 2.341 0.958
H 0.956 0.634 1.380
H -1.567 0.894 1.453
H -2.613 2.971 0.657
H -1.028 3.687 0.358
H -1.529 3.325 2.006
H -1.947 1.504 -1.027
H 0.273 2.682 -1.303
H 1.051 1.117 -1.203
H -0.917 2.102 -3.308
H 0.715 1.534 -3.556
H -0.740 -0.360 -4.221
H -1.482 -1.815 -2.473
H -2.167 -0.690 -0.383
H -1.554 -1.560 1.667
H 0.072 -2.825 3.060
H 3.008 -2.444 -0.014
H 1.379 -1.201 -1.425

Rotational constants (GHz): 0.762, 0.244, 0.214

**C[C@H]1C=CCC[C@H]1Br, C7H11Br**

19
C[C@H]1C=CCC[C@H]1Br
C 1.999 -0.479 -1.169
C 0.571 -0.053 -0.851
C -0.297 -1.235 -0.511
C -1.275 -1.203 0.395
C -1.636 0.025 1.177
C -0.979 1.276 0.604
C 0.466 1.033 0.212
Br 1.496 0.580 1.826
H 2.434 -1.026 -0.335
H 2.629 0.387 -1.375
H 2.008 -1.124 -2.047
H 0.165 0.418 -1.756
H -0.087 -2.157 -1.040
H -1.834 -2.107 0.602
H -1.334 -0.112 2.218
H -2.720 0.152 1.186
H -1.504 1.575 -0.309
H -1.045 2.104 1.308
H 0.944 1.946 -0.134

Rotational constants (GHz): 1.861, 1.276, 0.953